Reaction enthalpies from bond strengths, calculated (isolated molecules, 298.15 K, bond dissociation enthalpies in kJ/mol, ±2 kJ/mol)

C#CC1CCCC(SC)C1 + N → CN + C#CC1CCCC(S)C1; broken C-S in C#CC1CCCC(SC)C1 308, N-H in N 449; formed C-N in CN 352, S-H in C#CC1CCCC(S)C1 367; ΔH 757 - 719 = 38 kJ/mol